Geometry and vibrations (calculated, isolated molecules, Å, at the energy minimum)

**CCC1C=CC=CC=C1, C9H12**

Vibrational wavenumbers, cm⁻¹: 100, 122, 183, 241, 297, 322, 374, 414, 429, 462, 602, 677, 719, 756, 786, 816, 890, 908, 953, 964, 978, 985, 996, 1013, 1064, 1091, 1141, 1164, 1216, 1230, 1236, 1284, 1290, 1338, 1383, 1393, 1420, 1436, 1478, 1498, 1507, 1514, 1580, 1653, 1664, 2985, 3025, 3039, 3068, 3112, 3119, 3145, 3148, 3154, 3166, 3172, 3179
Zero-point energy: 483.8 kJ/mol
Entropy at 298.15 K (vibrations below 60 cm^-1 counted as 60): 373.6 J/(mol K)
Rotational constants (GHz): 3.075, 1.203, 0.964

21
CCC1C=CC=CC=C1
H 2.07 0.52 2.15
H 0.05 -2.81 -1.23
H 1.50 3.16 -1.05
H 0.05 -2.89 0.53
C 1.48 0.61 1.24
C -0.36 -0.23 -0.21
C -0.59 -2.75 -0.34
C 0.42 -0.20 1.08
H 2.94 1.90 0.31
C -1.31 -1.42 -0.29
C 1.90 1.61 0.29
C -0.37 2.23 -0.53
H -1.29 -3.58 -0.39
H 0.37 -0.30 -1.03
H -2.14 1.11 -0.25
H -1.99 -1.39 0.57
H -1.94 -1.30 -1.18
H 0.10 -0.85 1.88
C 1.07 2.34 -0.50
H -0.93 3.14 -0.71
C -1.06 1.09 -0.32

**O=C(NC1CCCCC1)[C@@]12CCC[C@@H]1CCCCNC2, C17H30N2O**

Vibrational wavenumbers, cm⁻¹: 23, 37, 40, 66, 81, 92, 123, 145, 174, 182, 215, 232, 250, 287, 294, 315, 349, 367, 372, 394, 402, 414, 441, 457, 472, 483, 501, 565, 604, 660, 677, 705, 754, 774, 783, 799, 805, 816, 827, 835, 861, 868, 889, 894, 907, 917, 929, 943, 950, 964, 992, 1013, 1019, 1031, 1049, 1051, 1071, 1074, 1093, 1100, 1117, 1121, 1128, 1140, 1158, 1171, 1178, 1184, 1209, 1219, 1224, 1234, 1244, 1268, 1272, 1285, 1290, 1294, 1298, 1308, 1316, 1325, 1334, 1336, 1341, 1349, 1358, 1370, 1373, 1377, 1385, 1387, 1390, 1392, 1397, 1410, 1414, 1424, 1476, 1481, 1486, 1488, 1490, 1491, 1493, 1496, 1498, 1499, 1505, 1511, 1512, 1520, 1578, 1716, 2964, 2998, 3002, 3006, 3015, 3019, 3023, 3025, 3036, 3041, 3044, 3051, 3052, 3056, 3058, 3060, 3071, 3074, 3075, 3075, 3076, 3080, 3081, 3086, 3091, 3097, 3112, 3128, 3457, 3548
Zero-point energy: 1209.3 kJ/mol
Entropy at 298.15 K (vibrations below 60 cm^-1 counted as 60): 582.5 J/(mol K)
Rotational constants (GHz): 0.549, 0.215, 0.183

50
O=C(NC1CCCCC1)[C@@]12CCC[C@@H]1CCCCNC2
N -1.59 -0.10 1.54
C -1.07 -1.63 -1.15
H -1.36 -3.29 2.56
H 1.14 2.83 1.36
H 0.28 0.20 0.82
H -1.44 -0.38 -4.22
H 1.08 3.22 -0.36
H -3.19 -1.44 1.94
H -2.90 -3.84 0.84
C -2.17 0.30 0.25
C -1.83 -0.86 -3.33
C 1.70 2.79 0.42
H 3.41 2.97 2.61
O 0.26 1.27 -2.12
H -2.00 -1.22 3.22
C 3.01 3.55 0.58
C -0.07 0.66 -1.11
C -2.24 0.17 -2.26
C -2.12 -1.33 2.14
H 3.54 3.56 -0.38
C -0.77 -1.74 -2.65
H -2.08 1.19 -2.60
H 2.45 1.26 -0.89
H -2.23 1.39 0.24
H -2.49 -3.22 -1.54
N 0.72 0.57 -0.02
H -2.69 -1.46 -3.62
H 2.81 4.59 0.83
H -1.28 -4.17 0.27
C -2.25 -2.53 -0.73
H -0.19 -1.90 -0.57
C -1.38 -2.60 1.71
H -0.78 -2.77 -3.00
H -3.15 -1.94 -0.58
C -1.97 -3.36 0.52
C 3.90 2.90 1.63
H 3.04 -0.37 0.86
C 1.96 1.32 0.09
H -1.74 0.65 2.19
H 4.78 0.97 2.07
H 0.22 -1.33 -2.85
H -3.20 -0.06 0.17
H 4.85 3.44 1.72
C -1.39 -0.12 -1.01
H 4.72 1.38 0.36
H 2.32 0.66 2.10
H -3.30 0.06 -2.01
H -0.34 -2.33 1.52
C 2.85 0.67 1.14
C 4.16 1.44 1.30